**Electron affinities of radicals (calculated, isolated molecules, 298.15 K, ±0.4 kcal/mol)**

radical,anion,electron affinity (kcal/mol)
C[Si](C)(C)[CH]C#N,C[Si](C)(C)[CH-]C#N,47.0
N#C[CH]B(O)O,N#C[CH-]B(O)O,55.1
N#CCB([O])O,N#CCB([O-])O,84.5